A distorted molecule, calculated positions (Å), relaxed positions (Å), forces (meV/Å, ±9) and work on the way back, half of force times distance (meV). Atoms in the order of the SMILES, hydrogens last

C[C@@H](CC=O)O[N+](=O)[O-]:

16
positions, relaxed positions, forces, work
C 0.358 -1.093 1.427 0.388 -0.992 1.408 2762 3699 1013 219
C -0.239 -0.389 0.231 -0.225 -0.344 0.188 2707 759 -1898 77
C 0.542 0.839 -0.358 0.583 0.831 -0.329 2923 -1131 3500 115
C 0.372 2.094 0.513 0.427 2.066 0.516 3878 -51 -3688 102
O -0.303 2.177 1.450 -0.280 2.135 1.491 -2635 299 3303 31
O -0.220 -1.352 -0.856 -0.240 -1.407 -0.802 819 -1147 1080 53
N -1.084 -1.160 -1.867 -1.107 -1.187 -1.879 54 -1630 -1146 28
O -1.045 -2.096 -2.674 -1.079 -2.073 -2.685 -493 1883 881 25
O -1.743 -0.153 -1.842 -1.764 -0.175 -1.880 -527 37 -622 17
H 0.401 -0.255 2.291 0.442 -0.257 2.208 -172 -1817 -1859 75
H 1.503 -1.315 1.228 1.391 -1.351 1.184 -2581 -243 422 140
H -0.295 -1.839 1.787 -0.218 -1.831 1.742 -107 -1238 198 -14
H -1.199 -0.052 0.350 -1.249 -0.038 0.384 -2506 408 701 77
H 0.195 1.121 -1.298 0.277 1.101 -1.342 -335 65 -1820 26
H 1.738 0.560 -0.361 1.646 0.579 -0.382 -2918 851 -290 145
H 1.068 2.959 0.187 1.007 2.942 0.181 -871 -745 223 32

Sum of the work: 1149 meV. Energy above the relaxed shape: 1198 meV